# Conformers of C=C[C@@H](OC/C=C/C1CC1)C(C)C, calculated (gas phase, atoms numbered as in the SMILES, hydrogens last, machine-learned potential, ±0.1 kcal/mol)

| conformer | shape | energy above the lowest (kcal/mol) |
| --- | --- | --- |
| 1 | C1-C2-C3-O4 118°; C2-C3-O4-C5 -74°; C3-O4-C5-C6 174°; O4-C5-C6-C7 120°; C6-C7-C8-C9 146° | 0.00 |
| 2 | C1-C2-C3-O4 -12°; C2-C3-O4-C5 -81°; C3-O4-C5-C6 -76°; O4-C5-C6-C7 120°; C6-C7-C8-C9 -145° | 0.23 |
| 3 | C1-C2-C3-O4 128°; C2-C3-O4-C5 -68°; C3-O4-C5-C6 -68°; O4-C5-C6-C7 121°; C6-C7-C8-C9 -35° | 1.21 |
| 4 | C1-C2-C3-O4 134°; C2-C3-O4-C5 -150°; C3-O4-C5-C6 71°; O4-C5-C6-C7 -121°; C6-C7-C8-C9 146° | 1.35 |
| 5 | C1-C2-C3-O4 122°; C2-C3-O4-C5 -104°; C3-O4-C5-C6 64°; O4-C5-C6-C7 -122°; C6-C7-C8-C9 -32° | 2.30 |